## Conformers (calculated, isolated molecules, atoms numbered as in the SMILES, hydrogens last, ±0.4 kJ/mol)

### C[Si](C)(C)C[C@H](O)CC#N

| conformer | shape | relative energy (kJ/mol) |
| --- | --- | --- |
| 1 | C1-Si2-C5-C6 -160°; Si2-C5-C6-O7 -54°; C5-C6-O7-H23 176°; C5-C6-C8-C9 178° | 0.0 |
| 2 | C1-Si2-C5-C6 -43°; Si2-C5-C6-O7 -52°; C5-C6-O7-H23 -58°; C5-C6-C8-C9 64° | 1.3 |
| 3 | C1-Si2-C5-C6 43°; Si2-C5-C6-O7 -174°; C5-C6-O7-H23 -50°; C5-C6-C8-C9 56° | 3.6 |
| 4 | C1-Si2-C5-C6 81°; Si2-C5-C6-O7 -57°; C5-C6-O7-H23 172°; C5-C6-C8-C9 -64° | 5.4 |
| 5 | C1-Si2-C5-C6 174°; Si2-C5-C6-O7 -165°; C5-C6-O7-H23 176°; C5-C6-C8-C9 178° | 6.1 |

### O=C(O)C/C=N/CCC(=O)O

| conformer | shape | relative energy (kJ/mol) |
| --- | --- | --- |
| 1 | O1-C2-O3-H12 -179°; O1-C2-C4-C5 176°; C2-C4-C5-N6 4°; C5-N6-C7-C8 -114°; N6-C7-C8-C9 70°; hydrogen bond O3-H···N6 1.73 Å | 0.0 |
| 2 | O1-C2-O3-H12 -179°; O1-C2-C4-C5 177°; C2-C4-C5-N6 3°; C5-N6-C7-C8 115°; N6-C7-C8-C9 -69°; hydrogen bond O3-H···N6 1.73 Å | 0.0 |
| 3 | O1-C2-O3-H12 0°; O1-C2-C4-C5 -5°; C2-C4-C5-N6 -129°; C5-N6-C7-C8 118°; N6-C7-C8-C9 -70° | 6.0 |
| 4 | O1-C2-O3-H12 180°; O1-C2-C4-C5 -178°; C2-C4-C5-N6 -2°; C5-N6-C7-C8 -123°; N6-C7-C8-C9 -176°; hydrogen bond O3-H···N6 1.73 Å | 6.6 |